# Proton affinity by substituent (computed, gas phase, 298.15 K, ±2 kJ/mol)

| substituent | molecule | product | proton affinity (kJ/mol) |
| --- | --- | --- | --- |
| nitro | NCc1cccc(C(=O)OC[N+](=O)[O-])c1 | NCc1cccc(C(=[OH+])OC[N+](=O)[O-])c1 | 823 |
| cyano | N#CCOC(=O)c1cccc(CN)c1 | N#CCOC(=[OH+])c1cccc(CN)c1 | 829 |
| trifluoromethyl | NCc1cccc(C(=O)OCC(F)(F)F)c1 | NCc1cccc(C(=[OH+])OCC(F)(F)F)c1 | 837 |
| fluoro | NCc1cccc(C(=O)OCF)c1 | NCc1cccc(C(=[OH+])OCF)c1 | 843 |
| chloro | NCc1cccc(C(=O)OCCl)c1 | NCc1cccc(C(=[OH+])OCCl)c1 | 851 |
| hydroxy | NCc1cccc(C(=O)OCO)c1 | NCc1cccc(C(=[OH+])OCO)c1 | 857 |
| ethynyl | C#CCOC(=O)c1cccc(CN)c1 | C#CCOC(=[OH+])c1cccc(CN)c1 | 864 |
| H | COC(=O)c1cccc(CN)c1 | COC(=[OH+])c1cccc(CN)c1 | 868 |
| methylthio | CSCOC(=O)c1cccc(CN)c1 | CSCOC(=[OH+])c1cccc(CN)c1 | 875 |
| vinyl | C=CCOC(=O)c1cccc(CN)c1 | C=CCOC(=[OH+])c1cccc(CN)c1 | 877 |
| ethyl | CCCOC(=O)c1cccc(CN)c1 | CCCOC(=[OH+])c1cccc(CN)c1 | 880 |
| isopropyl | CC(C)COC(=O)c1cccc(CN)c1 | CC(C)COC(=[OH+])c1cccc(CN)c1 | 880 |
| cyclopropyl | NCc1cccc(C(=O)OCC2CC2)c1 | NCc1cccc(C(=[OH+])OCC2CC2)c1 | 881 |
| tert-butyl | CC(C)(C)COC(=O)c1cccc(CN)c1 | CC(C)(C)COC(=[OH+])c1cccc(CN)c1 | 883 |
| phenyl | NCc1cccc(C(=O)OCc2ccccc2)c1 | NCc1cccc(C(=[OH+])OCc2ccccc2)c1 | 884 |
| methoxy | COCOC(=O)c1cccc(CN)c1 | COCOC(=[OH+])c1cccc(CN)c1 | 886 |
| methoxycarbonyl | COC(=O)COC(=O)c1cccc(CN)c1 | COC(=O)COC(=[OH+])c1cccc(CN)c1 | 888 |
| acetoxy | CC(=O)OCOC(=O)c1cccc(CN)c1 | CC(=O)OCOC(=[OH+])c1cccc(CN)c1 | 894 |
| hydroxymethyl | NCc1cccc(C(=O)OCCO)c1 | NCc1cccc(C(=[OH+])OCCO)c1 | 902 |
| acetamido | CC(=O)NCOC(=O)c1cccc(CN)c1 | CC(=O)NCOC(=[OH+])c1cccc(CN)c1 | 921 |